Computed bonds broken and formed (isolated molecules, 298.15 K, bond dissociation enthalpies in kcal/mol, ±0.6 kcal/mol)

CC(=O)CC(=O)NCCc1ccccc1 + C → CC + O=CCC(=O)NCCc1ccccc1; broken C-C in CC(=O)CC(=O)NCCc1ccccc1 86.4, C-H in C 104.7; formed C-C in CC 90.0, C-H in O=CCC(=O)NCCc1ccccc1 89.9; ΔH 191.1 - 179.9 = 11.2 kcal/mol